A distorted molecule: calculated positions (Å), displacements from the relaxed shape (Å), forces (eV/Å, ±0.009) and work on the way back, half of force times distance (eV); atoms in the order of the SMILES, hydrogens last

## CC(C)(C)C(=O)C(=O)C(=O)O

atom x y z dx dy dz Fx Fy Fz work
C1 -1.011 -1.740 1.126 -0.055 -0.002 0.010 3.264 -1.056 0.002 0.089
C2 -0.224 -0.919 0.058 -0.006 -0.063 -0.061 -1.692 2.543 2.293 0.145
C3 0.773 -1.718 -0.705 -0.115 -0.065 -0.117 7.447 7.628 5.254 0.983
C4 -1.202 -0.207 -0.886 -0.019 0.071 0.031 18.443 -11.948 -10.780 0.766
C5 0.391 0.269 0.915 -0.056 -0.014 0.058 0.651 -1.015 -11.522 0.345
O6 0.684 0.349 1.981 0.043 0.009 -0.068 1.433 0.048 10.352 0.321
C7 1.083 1.460 0.078 0.102 -0.014 0.016 -6.602 1.849 1.837 0.335
O8 2.050 1.581 -0.530 0.025 0.119 0.017 5.179 -0.820 -2.474 0.005
C9 0.150 2.847 0.085 -0.007 0.083 -0.054 1.173 -7.476 2.213 0.374
O10 -0.937 2.731 0.532 0.007 -0.057 -0.075 -2.179 1.143 0.447 0.057
O11 0.771 3.740 -0.462 -0.003 -0.071 -0.061 3.104 5.832 -3.096 0.117
H12 -1.740 -1.062 1.571 -0.007 0.115 -0.061 -0.156 -0.737 0.189 0.048
H13 -1.341 -2.637 0.593 0.079 -0.066 0.006 -0.821 0.235 0.423 0.039
H14 -0.189 -2.166 1.898 0.086 -0.029 0.032 -2.111 1.219 -1.340 0.130
H15 0.316 -2.383 -1.138 -0.114 0.083 0.015 -4.321 -7.005 -5.164 0.083
H16 1.438 -2.129 0.071 -0.141 -0.047 -0.066 -0.199 -0.528 -0.296 -0.036
H17 1.572 -1.107 -1.302 0.117 -0.076 -0.023 -2.041 -0.935 0.466 0.089
H18 -1.764 0.227 -0.519 0.190 -0.104 -0.072 -16.164 13.839 10.956 2.650
H19 -1.696 -0.942 -1.382 -0.031 0.152 0.072 -1.454 -2.399 -1.687 0.221
H20 -0.572 0.267 -1.697 0.090 -0.067 -0.040 -0.996 0.176 1.008 0.071
H21 1.716 3.547 -0.780 0.084 0.048 -0.049 -1.957 -0.593 0.919 0.119

Sum of the work: 6.951 eV. Energy above the relaxed shape: 5.914 eV